Enthalpies of homolysis, computed (isolated molecules, 298.15 K, ±2 kJ/mol)

O=C(Cc1ccccc1)Cc1ccco1

bond: radicals formed; enthalpy of homolysis (kJ/mol)
C-H: O=C(Cc1ccccc1)Cc1[c]cco1 + [H] (hydrogen atom); 503
C-H: O=C(Cc1ccccc1)Cc1cc[c]o1 + [H] (hydrogen atom); 502
C-H: O=C(Cc1ccccc1)Cc1c[c]co1 + [H] (hydrogen atom); 502
C-H: O=C(Cc1[c]cccc1)Cc1ccco1 + [H] (hydrogen atom); 473
C-H: O=C(Cc1cc[c]cc1)Cc1ccco1 + [H] (hydrogen atom); 472
C-H: O=C(Cc1c[c]ccc1)Cc1ccco1 + [H] (hydrogen atom); 471
C-C: [CH2]C(=O)Cc1ccccc1 + [c]1ccco1; 447
C-C: [CH2]C(=O)Cc1ccco1 + [c]1ccccc1 (phenyl radical); 408
C-H: O=C([CH]c1ccccc1)Cc1ccco1 + [H] (hydrogen atom); 354
C-H: O=C([CH]c1ccco1)Cc1ccccc1 + [H] (hydrogen atom); 333
C-C: O=[C]Cc1ccco1 + [CH2]c1ccccc1 (benzyl radical); 308
C-C: O=[C]Cc1ccccc1 + [CH2]c1ccco1; 290

CC(=O)CC(=O)C(=O)Cc1ccc(C#N)cc1

C-C: CC(=O)CC(=O)C(=O)Cc1cc[c]cc1 + [C]#N; 562
C-H: CC(=O)CC(=O)C(=O)Cc1c[c]c(C#N)cc1 + [H] (hydrogen atom); 479
C-H: CC(=O)CC(=O)C(=O)Cc1[c]cc(C#N)cc1 + [H] (hydrogen atom); 478
C-H: [CH2]C(=O)CC(=O)C(=O)Cc1ccc(C#N)cc1 + [H] (hydrogen atom); 404
C-C: [CH2]C(=O)C(=O)CC(C)=O + N#Cc1cc[c]cc1; 404
C-H: CC(=O)[CH]C(=O)C(=O)Cc1ccc(C#N)cc1 + [H] (hydrogen atom); 391
C-C: [CH3] (methyl radical) + N#Cc1ccc(CC(=O)C(=O)C[C]=O)cc1; 361
C-H: CC(=O)CC(=O)C(=O)[CH]c1ccc(C#N)cc1 + [H] (hydrogen atom); 348
C-C: [CH2]C(C)=O + N#Cc1ccc(CC(=O)[C]=O)cc1; 330
C-C: C[C]=O (acetyl radical) + [CH2]C(=O)C(=O)Cc1ccc(C#N)cc1; 319
C-C: CC(=O)C[C]=O + N#Cc1ccc(C[C]=O)cc1; 318
C-C: CC(=O)CC(=O)[C]=O + [CH2]c1ccc(C#N)cc1; 295

OCc1ccc2ccc(O)nc2c1

C-O: OCc1ccc2cc[c]nc2c1 + [OH] (hydroxyl radical); 481
C-H: OCc1[c]c2nc(O)ccc2cc1 + [H] (hydrogen atom); 481
C-H: OCc1ccc2c[c]c(O)nc2c1 + [H] (hydrogen atom); 480
C-H: OCc1[c]cc2ccc(O)nc2c1 + [H] (hydrogen atom); 477
C-H: OCc1ccc2[c]cc(O)nc2c1 + [H] (hydrogen atom); 473
C-H: OCc1c[c]c2ccc(O)nc2c1 + [H] (hydrogen atom); 472
O-H: [O]Cc1ccc2ccc(O)nc2c1 + [H] (hydrogen atom); 441
C-C: [CH2]O + Oc1ccc2cc[c]cc2n1; 417
O-H: [O]c1ccc2ccc(CO)cc2n1 + [H] (hydrogen atom); 407
C-H: O[CH]c1ccc2ccc(O)nc2c1 + [H] (hydrogen atom); 345
C-O: [OH] (hydroxyl radical) + [CH2]c1ccc2ccc(O)nc2c1; 339

COCNC(=O)NCBr

N-H: COC[N]C(=O)NCBr + [H] (hydrogen atom); 441
N-H: COCNC(=O)[N]CBr + [H] (hydrogen atom); 435
C-N: COC[NH] + O=[C]NCBr; 409
C-H: [CH2]OCNC(=O)NCBr + [H] (hydrogen atom); 407
C-H: CO[CH]NC(=O)NCBr + [H] (hydrogen atom); 404
C-H: COCNC(=O)N[CH]Br + [H] (hydrogen atom); 403
C-N: COCN[C]=O + [NH]CBr; 399
C-N: [CH2]OC + [NH]C(=O)NCBr; 390
C-N: COCNC([NH])=O + [CH2]Br; 387
C-O: [CH3] (methyl radical) + [O]CNC(=O)NCBr; 355
C-O: C[O] (methoxy radical) + [CH2]NC(=O)NCBr; 352
C-Br: [CH2]NC(=O)NCOC + [Br] (bromine atom); 273

OCc1ccc2cc(C(F)(F)F)oc2c1

C-H: OCc1ccc2[c]c(C(F)(F)F)oc2c1 + [H] (hydrogen atom); 507
C-F: OCc1ccc2cc([C](F)F)oc2c1 + [F] (fluorine atom); 489
C-H: OCc1[c]c2oc(C(F)(F)F)cc2cc1 + [H] (hydrogen atom); 483
C-C: OCc1ccc2c[c]oc2c1 + F[C](F)F; 480
C-H: OCc1c[c]c2cc(C(F)(F)F)oc2c1 + [H] (hydrogen atom); 476
C-H: OCc1[c]cc2cc(C(F)(F)F)oc2c1 + [H] (hydrogen atom); 475
O-H: [O]Cc1ccc2cc(C(F)(F)F)oc2c1 + [H] (hydrogen atom); 439
C-C: [CH2]O + FC(F)(F)c1cc2cc[c]cc2o1; 417
C-H: O[CH]c1ccc2cc(C(F)(F)F)oc2c1 + [H] (hydrogen atom); 343
C-O: [OH] (hydroxyl radical) + [CH2]c1ccc2cc(C(F)(F)F)oc2c1; 337

COC(=O)C(O)C=O

O-H: COC(=O)C([O])C=O + [H] (hydrogen atom); 458
C-H: [CH2]OC(=O)C(O)C=O + [H] (hydrogen atom); 418
C-O: C[O] (methoxy radical) + O=[C]C(O)C=O; 417
C-H: COC(=O)C(O)[C]=O + [H] (hydrogen atom); 378
C-O: [CH3] (methyl radical) + [O]C(=O)C(O)C=O; 374
C-O: COC(=O)[CH]C=O + [OH] (hydroxyl radical); 355
C-H: COC(=O)[C](O)C=O + [H] (hydrogen atom); 317
C-C: CO[C]=O + O=C[CH]O; 293
C-C: COC(=O)[CH]O + [CH]=O (formyl radical); 275